## Computed bond dissociation enthalpies of O=[N+]([O-])OCCl (isolated molecules, 298.15 K, some bonds left out, from a machine-learned potential, ±1.8 kJ/mol)

bond: radicals formed | bond dissociation enthalpy (kJ/mol)
N-O: O=[N+][O-] + [O]CCl | 154.4
C-O: [O][N+](=O)[O-] + [CH2]Cl | 329.8
C-Cl: [CH2]O[N+](=O)[O-] + chlorine atom ([Cl]) | 343.5